Relaxed molecules, calculated positions (Å). Atoms in the order of the SMILES, hydrogens last

CC(C)(C)C/C(=N/O)C(=O)O:

Angles: C1–C2–C3 110°, C1–C2–C4 109°, C1–C2–C5 110°, C3–C2–C4 109°, C3–C2–C5 112°, C4–C2–C5 107°, C2–C5–C6 115°, C5–C6–N7 116°, C5–C6–C9 117°, N7–C6–C9 127°, C6–N7–O8 114°, C6–C9–O10 120°, C6–C9–O11 118°, O10–C9–O11 122°

C6=N7 Z: C9 and O8 on the same side

atom x y z
C1 -0.351 1.531 1.071
C2 0.462 0.242 0.975
C3 -0.391 -0.937 1.437
C4 1.691 0.355 1.874
C5 0.974 0.040 -0.466
C6 -0.098 -0.195 -1.489
N7 -0.513 0.842 -2.116
O8 -1.518 0.574 -3.066
C9 -0.544 -1.633 -1.690
O10 0.153 -2.535 -1.314
O11 -1.730 -1.855 -2.257
H12 -0.666 1.698 2.102
H13 -1.244 1.489 0.448
H14 0.241 2.390 0.753
H15 -1.317 -1.014 0.864
H16 -0.667 -0.804 2.483
H17 0.146 -1.879 1.337
H18 1.393 0.524 2.910
H19 2.326 1.187 1.564
H20 2.286 -0.559 1.836
H21 1.645 -0.818 -0.489
H22 1.533 0.927 -0.764
H23 -1.734 1.449 -3.395
H24 -2.075 -1.022 -2.610

C#CC/C=C/C=C/C=C\CC=C:

Angles: C1–C2–C3 180°, C2–C3–C4 115°, C3–C4–C5 126°, C4–C5–C6 123°, C5–C6–C7 124°, C6–C7–C8 123°, C7–C8–C9 127°, C8–C9–C10 127°, C9–C10–C11 111°, C10–C11–C12 124°

C4=C5 E: C3 and C6 on opposite sides
C6=C7 E: C5 and C8 on opposite sides
C8=C9 Z: C7 and C10 on the same side

atom x y z
C1 -4.001 2.552 1.927
C2 -3.064 2.508 2.685
C3 -1.926 2.447 3.598
C4 -0.712 1.761 3.037
C5 -0.609 1.232 1.812
C6 0.592 0.581 1.332
C7 0.721 0.052 0.099
C8 1.938 -0.593 -0.348
C9 2.164 -1.135 -1.556
C10 1.203 -1.207 -2.707
C11 0.794 -2.627 -2.978
C12 1.090 -3.292 -4.093
H13 -4.831 2.595 1.267
H14 -1.658 3.463 3.898
H15 -2.235 1.938 4.514
H16 0.137 1.705 3.711
H17 -1.456 1.286 1.137
H18 1.431 0.523 2.018
H19 -0.122 0.113 -0.581
H20 2.738 -0.635 0.382
H21 3.129 -1.598 -1.731
H22 0.320 -0.600 -2.508
H23 1.680 -0.801 -3.603
H24 0.247 -3.125 -2.185
H25 1.644 -2.822 -4.895
H26 0.787 -4.319 -4.234